Dissociation curves, calculated (isolated molecules, molecules kept rigid in the shapes that they have in contact, zero with the same shapes far apart, machine-learned potential, ±0.1 kcal/mol)

**C=CC=N and fluoromethane, CF, N···C**

| distance (Å) | energy (kcal/mol) |
| --- | --- |
| 3.18 | -1.4 |
| 3.38 | -3.0 |
| 3.58 | -3.3 |
| 3.78 | -3.1 |
| 3.98 | -2.7 |
| 4.28 | -2.1 |
| 4.58 | -1.6 |
| 5.08 | -1.0 |
| 5.58 | -0.7 |
| 6.58 | -0.3 |
| 7.58 | -0.2 |
| 9.58 | -0.1 |

**N/N=C/C=O and N-methylacetamide, CNC(C)=O, H···O**

| distance (Å) | energy (kcal/mol) |
| --- | --- |
| 1.53 | -4.9 |
| 1.73 | -8.9 |
| 1.93 | -9.8 |
| 2.13 | -9.3 |
| 2.33 | -8.3 |
| 2.63 | -6.7 |
| 2.93 | -5.3 |
| 3.43 | -3.6 |
| 3.93 | -2.5 |
| 4.93 | -1.3 |
| 5.93 | -0.7 |
| 7.93 | -0.3 |

**F[C@@H](Cl)Br and uracil, O=c1cc[nH]c(=O)[nH]1, Br···H**

| distance (Å) | energy (kcal/mol) |
| --- | --- |
| 2.26 | -3.5 |
| 2.46 | -6.7 |
| 2.66 | -7.5 |
| 2.86 | -7.1 |
| 3.06 | -6.2 |
| 3.36 | -4.8 |
| 3.66 | -3.6 |
| 4.16 | -2.2 |
| 4.66 | -1.4 |
| 5.66 | -0.6 |
| 6.66 | -0.3 |
| 8.66 | -0.1 |

**NCC=O and ethylene oxide, C1CO1, H···O**

| distance (Å) | energy (kcal/mol) |
| --- | --- |
| 1.73 | -2.2 |
| 1.93 | -5.0 |
| 2.13 | -5.6 |
| 2.33 | -5.3 |
| 2.53 | -4.6 |
| 2.83 | -3.6 |
| 3.13 | -2.7 |
| 3.63 | -1.6 |
| 4.13 | -1.0 |
| 5.13 | -0.4 |
| 6.13 | -0.2 |
| 8.13 | -0.1 |